Conformers (computed, isolated molecules, atoms numbered as in the SMILES, hydrogens last, ±0.1 kcal/mol)

**CS(=O)(=O)CC(=O)O/N=C\CC(=O)O**

conformer	shape	relative energy (kcal/mol)
1	C1-S2-C5-C6 -33°; S2-C5-C6-O7 74°; C5-C6-O8-N9 -173°; C6-O8-N9-C10 -134°; N9-C10-C11-C12 42°; hydrogen bond O14-H···O3 1.83 Å	0.00
2	C1-S2-C5-C6 49°; S2-C5-C6-O7 -91°; C5-C6-O8-N9 177°; C6-O8-N9-C10 139°; N9-C10-C11-C12 -69°	1.25
3	C1-S2-C5-C6 70°; S2-C5-C6-O7 -81°; C5-C6-O8-N9 -179°; C6-O8-N9-C10 134°; N9-C10-C11-C12 -170°	1.25
4	C1-S2-C5-C6 -68°; S2-C5-C6-O7 78°; C5-C6-O8-N9 180°; C6-O8-N9-C10 -117°; N9-C10-C11-C12 117°; hydrogen bond O14-H···O3 1.83 Å	1.91

**CS(=O)(=O)CC(=O)O/N=C\CF**

conformer	shape	relative energy (kcal/mol)
1	C1-S2-C5-C6 69°; S2-C5-C6-O7 -83°; C5-C6-O8-N9 -178°; C6-O8-N9-C10 141°; N9-C10-C11-F12 -175°	0.00
2	C1-S2-C5-C6 -70°; S2-C5-C6-O7 87°; C5-C6-O8-N9 -7°; C6-O8-N9-C10 158°; N9-C10-C11-F12 -180°	0.79
3	C1-S2-C5-C6 161°; S2-C5-C6-O7 -130°; C5-C6-O8-N9 179°; C6-O8-N9-C10 156°; N9-C10-C11-F12 -180°	2.53

**CS(=O)(=O)CC(=O)O/N=C/[SiH3]**

conformer	shape	relative energy (kcal/mol)
1	C1-S2-C5-C6 -68°; S2-C5-C6-O7 75°; C5-C6-O8-N9 179°; C6-O8-N9-C10 -171°	0.00
2	C1-S2-C5-C6 67°; S2-C5-C6-O7 -86°; C5-C6-O8-N9 2°; C6-O8-N9-C10 -167°	0.24

**CS(=O)(=O)CC(=O)O/N=C\[SiH3]**

conformer	shape	relative energy (kcal/mol)
1	C1-S2-C5-C6 -67°; S2-C5-C6-O7 79°; C5-C6-O8-N9 -179°; C6-O8-N9-C10 -156°	0.00
2	C1-S2-C5-C6 67°; S2-C5-C6-O7 -78°; C5-C6-O8-N9 -180°; C6-O8-N9-C10 160°	0.02
3	C1-S2-C5-C6 69°; S2-C5-C6-O7 -86°; C5-C6-O8-N9 6°; C6-O8-N9-C10 -159°	0.42
4	C1-S2-C5-C6 60°; S2-C5-C6-O7 -18°; C5-C6-O8-N9 3°; C6-O8-N9-C10 -179°	1.69

**C[S@](=O)/C=N/OC(=O)CC#N**

conformer	shape	relative energy (kcal/mol)
1	C1-S2-C4-N5 -96°; C4-N5-O6-C7 -164°; N5-O6-C7-O8 -173°; O6-C7-C9-C10 57°	0.00
2	C1-S2-C4-N5 -23°; C4-N5-O6-C7 -178°; N5-O6-C7-O8 1°; O6-C7-C9-C10 33°	0.82
3	C1-S2-C4-N5 -28°; C4-N5-O6-C7 -176°; N5-O6-C7-O8 2°; O6-C7-C9-C10 -26°	0.92
4	C1-S2-C4-N5 -27°; C4-N5-O6-C7 -178°; N5-O6-C7-O8 0°; O6-C7-C9-C10 179°	1.09

**C[S@](=O)/C=N\OC(=O)CC#N**

conformer	shape	relative energy (kcal/mol)
1	C1-S2-C4-N5 -78°; C4-N5-O6-C7 -175°; N5-O6-C7-O8 3°; O6-C7-C9-C10 30°	0.00
2	C1-S2-C4-N5 -77°; C4-N5-O6-C7 175°; N5-O6-C7-O8 175°; O6-C7-C9-C10 -65°	1.17
3	C1-S2-C4-N5 -77°; C4-N5-O6-C7 -178°; N5-O6-C7-O8 -178°; O6-C7-C9-C10 180°	1.52
4	C1-S2-C4-N5 -77°; C4-N5-O6-C7 -173°; N5-O6-C7-O8 -173°; O6-C7-C9-C10 64°	1.55